## Conformers (computed, gas phase, atoms numbered as in the SMILES, hydrogens last, ±0.1 kcal/mol)

### CC(C)[C@H]1CO[C@H](OC(=O)c2ccnnc2)c2nccnc21

conformer	shape	relative energy (kcal/mol)
1	C1-C2-C4-C5 67°; O6-C7-O8-C9 86°; C7-O8-C9-O10 2°; O8-C9-C11-C12 177°	0.00
2	C1-C2-C4-C5 179°; O6-C7-O8-C9 86°; C7-O8-C9-O10 3°; O8-C9-C11-C12 177°	0.68
3	C1-C2-C4-C5 173°; O6-C7-O8-C9 86°; C7-O8-C9-O10 2°; O8-C9-C11-C12 177°	0.68
4	C1-C2-C4-C5 -76°; O6-C7-O8-C9 87°; C7-O8-C9-O10 3°; O8-C9-C11-C12 -4°	1.21

### CC(C)[C@H]1CO[C@@H](OC(=O)c2ccnnc2)c2nccnc21

conformer	shape	relative energy (kcal/mol)
1	C1-C2-C4-C5 -63°; O6-C7-O8-C9 -87°; C7-O8-C9-O10 -2°; O8-C9-C11-C12 180°	0.00
2	C1-C2-C4-C5 62°; O6-C7-O8-C9 -87°; C7-O8-C9-O10 -2°; O8-C9-C11-C12 3°	0.35
3	C1-C2-C4-C5 153°; O6-C7-O8-C9 -87°; C7-O8-C9-O10 -3°; O8-C9-C11-C12 -178°	0.97
4	C1-C2-C4-C5 32°; O6-C7-O8-C9 -88°; C7-O8-C9-O10 -1°; O8-C9-C11-C12 -178°	1.97